## Enthalpies of isomers (calculated, gas phase, 298.15 K)

### C9H11N3OS (±1 kJ/mol)

{"isomer": "c1ncnc(SC[C@@H]2CC[C@@H]3O[C@H]23)n1", "enthalpy_above_the_lowest_of_these_kj_per_mol": 0.0}
{"isomer": "c1ncnc(SC[C@@H]2CC[C@H]3O[C@@H]23)n1", "enthalpy_above_the_lowest_of_these_kj_per_mol": 4.8}

### C11H19NOS (±1 kJ/mol)

{"isomer": "C1CC[C@@H]2C[C@@H]3SCOC[C@H]3[C@@H]2NC1", "enthalpy_above_the_lowest_of_these_kj_per_mol": 0.0}
{"isomer": "C1CC[C@@H]2C[C@H]3SCOC[C@@H]3[C@@H]2NC1", "enthalpy_above_the_lowest_of_these_kj_per_mol": 0.0}
{"isomer": "C1CC[C@@H]2C[C@H]3SCOC[C@@H]3[C@H]2NC1", "enthalpy_above_the_lowest_of_these_kj_per_mol": 0.2}
{"isomer": "C1CC[C@@H]2C[C@@H]3SCOC[C@@H]3[C@@H]2NC1", "enthalpy_above_the_lowest_of_these_kj_per_mol": 8.9}

### C14H20O (±1 kJ/mol)

{"isomer": "CO[C@H]1CC[C@@H](c2ccc(C)cc2)CC1", "enthalpy_above_the_lowest_of_these_kj_per_mol": 0.0}
{"isomer": "CO[C@H]1CC[C@H](c2ccc(C)cc2)CC1", "enthalpy_above_the_lowest_of_these_kj_per_mol": 0.1}

### C14H12N4 (±3 kJ/mol)

{"isomer": "c1ccc(NCc2ncc3cnccc3n2)cc1", "enthalpy_above_the_lowest_of_these_kj_per_mol": 0.0}
{"isomer": "c1ccc2c(CNc3cnccn3)cncc2c1", "enthalpy_above_the_lowest_of_these_kj_per_mol": 6.8}

### C9H18NO3P (±1 kJ/mol)

{"isomer": "CP(C)[C@@H]1COC[C@@](C)(/C=N/O)[C@H]1O", "enthalpy_above_the_lowest_of_these_kj_per_mol": 0.0}
{"isomer": "CP(C)[C@@H]1COC[C@@](C)(/C=N/O)[C@@H]1O", "enthalpy_above_the_lowest_of_these_kj_per_mol": 3.0}
{"isomer": "CP(C)[C@@H]1COC[C@@](C)(/C=N\\O)[C@@H]1O", "enthalpy_above_the_lowest_of_these_kj_per_mol": 8.8}
{"isomer": "CP(C)[C@@H]1COC[C@@](C)(/C=N\\O)[C@H]1O", "enthalpy_above_the_lowest_of_these_kj_per_mol": 18.4}

### C13H21NO3 (±1.1 kJ/mol)

{"isomer": "COC(=O)[C@@H]1CC[C@@H](NC(C)=O)[C@@H]2CCC[C@@H]21", "enthalpy_above_the_lowest_of_these_kj_per_mol": 0.0}
{"isomer": "COC(=O)[C@@H]1CC[C@@H](NC(C)=O)[C@H]2CCC[C@H]21", "enthalpy_above_the_lowest_of_these_kj_per_mol": 1.9}
{"isomer": "COC(=O)[C@@H]1CC[C@@H](NC(C)=O)[C@H]2CCC[C@@H]21", "enthalpy_above_the_lowest_of_these_kj_per_mol": 11.0}
{"isomer": "COC(=O)[C@@H]1CC[C@H](NC(C)=O)[C@@H]2CCC[C@@H]21", "enthalpy_above_the_lowest_of_these_kj_per_mol": 13.4}

### C5H10ClF (±1.4 kJ/mol)

{"isomer": "CC(C)(C)[C@@H](F)Cl", "enthalpy_above_the_lowest_of_these_kj_per_mol": 0.0}
{"isomer": "CC[C@@H](Cl)CCF", "enthalpy_above_the_lowest_of_these_kj_per_mol": 14.7}
{"isomer": "CCCC[C@@H](F)Cl", "enthalpy_above_the_lowest_of_these_kj_per_mol": 16.6}

### C14H18O3 (±1.1 kJ/mol)

{"isomer": "C=C[C@@H](OC/C=C/OC)c1ccc(OC)cc1", "enthalpy_above_the_lowest_of_these_kj_per_mol": 0.0}
{"isomer": "C=C[C@@H](OC/C=C\\OC)c1ccc(OC)cc1", "enthalpy_above_the_lowest_of_these_kj_per_mol": 6.8}